Computed electron affinities of radicals (isolated molecules, 298.15 K, ±2 kJ/mol):

radical: anion; electron affinity (kJ/mol)
C=Cc1cccc2c1[N]C(Cl)=C2: C=Cc1cccc2cc(Cl)[n-]c12; 277.3